**Reaction thermochemistry, calculated (gas phase, 298.15 K, ±1.7 to 4 kJ/mol)**

| reaction | reaction enthalpy (kJ/mol) |
| --- | --- |
| Cc1ncccc1C(N)=O + nitric acid, O[N+](=O)[O-] = Cc1ncc([N+](=O)[O-])cc1C(N)=O + water, O | -118 |
| Cc1ncccc1C(N)=O + methane, C = Cc1cccnc1C + formamide, NC=O | 24 |
| Cc1ncccc1C(N)=O + nitric acid, O[N+](=O)[O-] = Cc1nc([N+](=O)[O-])ccc1C(N)=O + water, O | -119 |
| Cc1ncccc1C(N)=O + chlorine, ClCl = NC(=O)c1cccnc1CCl + hydrogen chloride, Cl | -117 |
| Cc1ncccc1C(N)=O + chlorine, ClCl = Cc1nc(Cl)ccc1C(N)=O + hydrogen chloride, Cl | -129 |
| Cc1ncccc1C(N)=O + chlorine, ClCl = Cc1nccc(Cl)c1C(N)=O + hydrogen chloride, Cl | -116 |
| Cc1ncccc1C(N)=O + water, O = Cc1ncccc1C(=O)O + ammonia, N | 0 |
| COC(=O)NC(=O)NCF + water, O = COC(N)=O + O=C(O)NCF | 5 |
| COC(=O)NC(=O)NCF + chlorine, ClCl = O=C(NCF)NC(=O)OCCl + hydrogen chloride, Cl | -107 |
| COC(=O)NC(=O)NCF + water, O = methanol, CO + O=C(O)NC(=O)NCF | 21 |
| COC(=O)NC(=O)NCF + water, O = COC(=O)NC(=O)O + NCF | 14 |
| COC(=O)NC(=O)NCF + chlorine, ClCl = COC(=O)NC(=O)NC(F)Cl + hydrogen chloride, Cl | -120 |
| Nc1cc2cccc(C=O)c2[nH]1 + methylamine, CN = CN=Cc1cccc2cc(N)[nH]c12 + water, O | -22 |
| Nc1cc2cccc(C=O)c2[nH]1 + nitric acid, O[N+](=O)[O-] = Nc1cc2cc([N+](=O)[O-])cc(C=O)c2[nH]1 + water, O | -133 |
| Nc1cc2cccc(C=O)c2[nH]1 + methanol, CO = COC(O)c1cccc2cc(N)[nH]c12 | -17 |
| Nc1cc2cccc(C=O)c2[nH]1 + methane, C = formaldehyde, C=O + Cc1cccc2cc(N)[nH]c12 | 75 |
| Nc1cc2cccc(C=O)c2[nH]1 + water, O = Nc1cc2cccc(C(O)O)c2[nH]1 | 2 |
| Nc1cc2cccc(C=O)c2[nH]1 + chlorine, ClCl = Nc1cc2c(Cl)ccc(C=O)c2[nH]1 + hydrogen chloride, Cl | -127 |
| Nc1cc2cccc(C=O)c2[nH]1 + hydrogen cyanide, C#N = N#CC(O)c1cccc2cc(N)[nH]c12 | -25 |
| Nc1cc2cccc(C=O)c2[nH]1 + chlorine, ClCl = Nc1[nH]c2c(C=O)cccc2c1Cl + hydrogen chloride, Cl | -119 |
| COC(=O)c1ccc(C2CC2)cc1[N+](=O)[O-] + nitric acid, O[N+](=O)[O-] = COC(=O)c1cc([N+](=O)[O-])c(C2CC2)cc1[N+](=O)[O-] + water, O | -100 |
| COC(=O)c1ccc(C2CC2)cc1[N+](=O)[O-] + chlorine, ClCl = O=C(OCCl)c1ccc(C2CC2)cc1[N+](=O)[O-] + hydrogen chloride, Cl | -116 |
| COC(=O)c1ccc(C2CC2)cc1[N+](=O)[O-] + 3 hydrogen, [H][H] = COC(=O)c1ccc(C2CC2)cc1N + 2 water, O | -498 |
| COC(=O)c1ccc(C2CC2)cc1[N+](=O)[O-] + hydrogen, [H][H] = CCCc1ccc(C(=O)OC)c([N+](=O)[O-])c1 | -148 |
| COC(=O)c1ccc(C2CC2)cc1[N+](=O)[O-] + chlorine, ClCl = COC(=O)c1ccc(C2CC2)c(Cl)c1[N+](=O)[O-] + hydrogen chloride, Cl | -102 |
| COC(=O)c1ccc(C2CC2)cc1[N+](=O)[O-] + chlorine, ClCl = COC(=O)c1ccc(C2(Cl)CC2)cc1[N+](=O)[O-] + hydrogen chloride, Cl | -112 |
| COC(=O)c1ccc(C2CC2)cc1[N+](=O)[O-] + hydrogen, [H][H] = COC(=O)c1ccc(C(C)C)cc1[N+](=O)[O-] | -153 |
| COC(=O)c1ccc(C2CC2)cc1[N+](=O)[O-] + water, O = methanol, CO + O=C(O)c1ccc(C2CC2)cc1[N+](=O)[O-] | 25 |
| CC(C)(CC(N)=O)C(=O)O + methane, C = CC(C)C(=O)O + CCC(N)=O | 24 |
| CC(C)(CC(N)=O)C(=O)O + water, O = CC(C)(CC(=O)O)C(=O)O + ammonia, N | 8 |
| CC(C)(CC(N)=O)C(=O)O + methane, C = acetic acid, CC(=O)O + CC(C)CC(N)=O | 19 |
| CC(C)(CC(N)=O)C(=O)O + chlorine, ClCl = CC(CCl)(CC(N)=O)C(=O)O + hydrogen chloride, Cl | -115 |
| CC(C)(CC(N)=O)C(=O)O + methylamine, CN = CNC(=O)C(C)(C)CC(N)=O + water, O | -32 |
| CC(C)(CC(N)=O)C(=O)O + chlorine, ClCl = CC(C)(C(=O)O)C(Cl)C(N)=O + hydrogen chloride, Cl | -111 |
| CC(C)(CC(N)=O)C(=O)O + methanol, CO = COC(=O)C(C)(C)CC(N)=O + water, O | -22 |
| CC(C)(CC(N)=O)C(=O)O = CC(C)CC(N)=O + carbon dioxide, O=C=O | -19 |
| C#CC(C)O = acetylacetylene, C#CC(C)=O + hydrogen, [H][H] | 64 |
| C#CC(C)O + hydrogen, [H][H] = C=CC(C)O | -178 |
| C#CC(C)O = vinylacetylene, C#CC=C + water, O | 35 |
| C#CC(C)O + chlorine, ClCl = C#CC(O)CCl + hydrogen chloride, Cl | -115 |
| C#CC(C)O + methane, C = propyne, C#CC + ethanol, CCO | 12 |
| C#CC(C)O + chlorine, ClCl = C#CC(C)(O)Cl + hydrogen chloride, Cl | -132 |
| C#CN1C=CC=CC1 + bromine, BrBr = C#CN1CC=CC(Br)C1Br | -108 |
| C#CN1C=CC=CC1 + hydrogen bromide, Br = C#CN1C=CC(Br)CC1 | -70 |
| C#CN1C=CC=CC1 + hydrogen chloride, Cl = C#CN1CC=CC(Cl)C1 | -35 |
| C#CN1C=CC=CC1 + hydrogen, [H][H] = C=CN1C=CC=CC1 | -208 |
| C#CN1C=CC=CC1 + water, O = C#CN1CC=CC(O)C1 | -19 |
| C#CN1C=CC=CC1 + hydrogen bromide, Br = C#CN1CC=CCC1Br | -60 |
| C#CN1C=CC=CC1 + bromine, BrBr = C#CN1C=CC(Br)C(Br)C1 | -117 |
| C#CN1C=CC=CC1 + ethylene, C=C = C#CN1CC2C=CC1CC2 | -122 |
| OC1CCCC1S = O=C1CCCC1S + hydrogen, [H][H] | 60 |
| OC1CCCC1S = SC1C=CCC1 + water, O | 42 |
| OC1CCCC1S + chlorine, ClCl = OC1CCC(Cl)C1S + hydrogen chloride, Cl | -125 |
| OC1CCCC1S = SC1=CCCC1 + water, O | 37 |
| OC1CCCC1S + chlorine, ClCl = OC1CC(Cl)CC1S + hydrogen chloride, Cl | -124 |